Computed forces (±0.2 kcal/mol/Å), one bond to hydrogen stretched or pressed. Atoms in the order of the SMILES, hydrogens last

molecule	bond	relaxed length (Å)	length (Å)	force on H, away from its neighbour (kcal/mol/Å)	energy above the relaxed shape (kcal/mol)
CN(CC1CCC1)C(=O)C[N+](=O)[O-]	C3–H17	1.093	1.204	-59.3	3.6